Computed positions (Å) and forces (eV/Å, ±0.009), distorted molecules. Atoms in the order of the SMILES, hydrogens last

# O=C(Br)CCC(=O)C(F)F

Energy above the relaxed shape: 1.846 eV

atom,x (Å),y (Å),z (Å),Fx (eV/Å),Fy (eV/Å),Fz (eV/Å)
O1,-0.587,-1.419,-1.793,-1.078,-1.009,0.044
C2,-0.542,-0.275,-2.088,1.094,-1.531,-0.713
Br3,-1.357,0.364,-3.748,0.080,0.128,0.354
C4,0.346,0.598,-1.366,-5.953,6.541,0.000
C5,0.683,0.337,-0.003,2.040,-2.046,1.417
C6,-0.413,-0.037,0.961,-0.407,0.100,-0.340
O7,-1.582,0.196,0.777,0.091,-0.028,0.008
C8,0.019,-0.725,2.255,0.155,-0.006,-0.074
F9,0.689,-1.862,1.958,-0.054,0.045,0.032
F10,0.876,0.092,2.918,0.002,0.010,0.014
H11,0.910,1.240,-1.961,1.552,0.501,-0.964
H12,-0.611,1.623,-1.179,2.151,-2.374,-0.631
H13,1.288,1.111,0.473,-0.036,0.047,-0.234
H14,1.334,-0.527,-0.140,0.377,-0.389,1.110
H15,-0.831,-0.955,2.892,-0.015,0.012,-0.021

Bond to hydrogen, length, relaxed length, force on H away from its neighbour:
C4–H11 1.041 1.090 1.700
C4–H12 1.415 1.089 -3.258
C5–H13 1.092 1.092 -0.089
C5–H14 1.090 1.090 0.394
C8–H15 1.087 1.087 -0.003

# C#Cc1cc(C(F)(F)F)[nH]n1

Energy above the relaxed shape: 6.065 eV

atom,x (Å),y (Å),z (Å),Fx (eV/Å),Fy (eV/Å),Fz (eV/Å)
C1,0.393,3.725,0.120,-0.501,3.984,0.515
C2,0.424,2.524,-0.048,0.489,5.404,0.258
C3,0.596,1.207,-0.195,-18.366,7.143,10.523
C4,-0.580,0.310,0.307,-0.127,5.688,0.456
C5,-0.160,-0.784,-0.085,2.400,-12.562,-0.376
C6,-0.562,-2.336,0.140,-7.041,4.439,3.175
F7,0.135,-3.223,-0.302,5.690,-3.477,-0.909
F8,-0.871,-2.560,1.571,1.123,0.462,-3.162
F9,-1.730,-2.642,-0.511,-0.803,1.382,0.731
N10,1.133,-0.850,-0.529,-3.494,8.499,1.655
N11,1.333,0.587,-0.688,19.860,-14.319,-11.045
H12,0.303,4.975,0.282,0.303,-4.618,-0.585
H13,-1.504,0.512,0.688,-1.939,0.831,1.080
H14,1.672,-1.492,-0.926,2.407,-2.856,-2.316

Bond to hydrogen, length, relaxed length, force on H away from its neighbour:
C1–H12 1.264 1.060 -4.665
C4–H13 1.020 1.074 2.325
N10–H14 0.928 1.003 4.367

# CC(=O)O[C@@H](O)/C=C\O

Energy above the relaxed shape: 0.800 eV

atom,x (Å),y (Å),z (Å),Fx (eV/Å),Fy (eV/Å),Fz (eV/Å)
C1,0.728,-2.769,1.134,2.329,2.498,-1.555
C2,0.332,-1.287,1.210,0.186,-0.152,1.567
O3,0.346,-0.605,2.254,-0.052,-1.288,-2.331
O4,-0.044,-0.828,0.005,-0.617,1.123,1.338
C5,-0.553,0.541,0.107,2.171,1.673,-3.286
O6,0.557,1.447,0.447,-1.309,-2.032,2.399
C7,-1.019,0.930,-1.307,-0.794,-2.234,2.586
C8,-0.548,1.913,-2.026,-1.063,0.297,-1.049
O9,0.384,2.771,-1.729,2.758,0.932,1.873
H10,1.669,-2.817,0.442,-1.732,-0.011,1.172
H11,1.020,-3.026,2.113,0.081,-0.797,0.971
H12,-0.053,-3.319,0.686,-0.743,-0.762,-0.234
H13,-1.327,0.675,0.820,-0.524,-0.562,0.857
H14,0.663,1.227,1.434,0.173,0.605,-1.919
H15,-1.882,0.378,-1.671,0.301,0.048,-0.021
H16,-1.072,2.090,-2.961,0.427,0.295,-0.082
H17,0.845,2.530,-0.828,-1.591,0.365,-2.285

Bond to hydrogen, length, relaxed length, force on H away from its neighbour:
C1–H10 1.169 1.088 -2.087
C1–H11 1.053 1.083 1.119
C1–H12 1.055 1.087 1.047
C5–H13 1.061 1.090 0.887
O6–H14 1.017 0.965 -1.976
C7–H15 1.087 1.079 -0.256
C8–H16 1.086 1.082 -0.087
O9–H17 1.040 0.966 -2.768